# Computed bonds broken and formed (gas phase, 298.15 K, bond dissociation enthalpies in kJ/mol, from a machine-learned potential, ±2 kJ/mol)

C=CC(O)OC=CF + F (hydrogen fluoride) → C=CC(O)F + OC=CF: ΔH -1.0 kJ/mol
  broken: C-O in C=CC(O)OC=CF 201.6, F-H in F (hydrogen fluoride) 570.3
  formed: C-F in C=CC(O)F 424.9, O-H in OC=CF 348.0

C=CCOC=CC(=C)C + ClCl (chlorine) → Cl (hydrogen chloride) + C=C(C)C=COCC(=C)Cl: ΔH -128.2 kJ/mol
  broken: H-C in C=CCOC=CC(=C)C 459.1, Cl-Cl in ClCl (chlorine) 242.0
  formed: H-Cl in Cl (hydrogen chloride) 431.1, C-Cl in C=C(C)C=COCC(=C)Cl 398.2